## Deprotonation enthalpies (calculated, gas phase, 298.15 K, machine-learned potential, ±0.4 kcal/mol)

### COCNC(=O)C(C)N

ion formed	atom	deprotonation enthalpy (kcal/mol)
COC[N-]C(=O)C(C)N	N	354.3
COCNC(=O)[C-](C)N	C	373.0
COCNC(=O)C(C)[NH-]	N	376.3

### [N-]=[N+]=NC=CN

ion formed	atom	deprotonation enthalpy (kcal/mol)
[N-]=[N+]=NC=C[NH-]	N	363.6